Enthalpies of isomers (calculated, gas phase, 298.15 K)

C9H9F3Si (±0.6 kcal/mol)

isomer: ΔH relative to the lowest isomer listed (kcal/mol)
- FC(F)(F)c1ccc(/C=C/[SiH3])cc1: 0.0
- FC(F)(F)/C=C/c1cccc([SiH3])c1: 0.8

C8H12O2 (±0.2 kcal/mol)

- COC(=O)[C@@H]1[C@H]2CCC[C@H]21: 0.0
- COC(=O)[C@H]1[C@H]2CCC[C@H]21: 5.3

C15H19NO2S2 (±0.3 kcal/mol)

- C[C@H](CC(N)=O)[C@H]1SCS[C@]1(O)/C=C/c1ccccc1: 0.0
- C[C@H](CC(N)=O)[C@@H]1SCS[C@]1(O)/C=C/c1ccccc1: 1.3
- C[C@H](CC(N)=O)[C@H]1SCS[C@]1(O)/C=C\c1ccccc1: 5.9
- C[C@H](CC(N)=O)[C@H]1SCS[C@@]1(O)/C=C\c1ccccc1: 8.0

C4H8N6O (±0.2 kcal/mol)

- N[C@H](/C=N/O)Cc1nnn[nH]1: 0.0
- N[C@H](/C=N\O)Cc1nnn[nH]1: 0.7

C9H17N5OS (±0.3 kcal/mol)

- NC[C@H]1C[C@@H](NO)C[C@H]1NCc1csnn1: 0.0
- NC[C@H]1C[C@@H](NO)C[C@@H]1NCc1csnn1: 1.5
- NC[C@H]1C[C@H](NO)C[C@H]1NCc1csnn1: 1.9
- NC[C@H]1C[C@H](NO)C[C@@H]1NCc1csnn1: 2.3

C8H13NO2 (±0.5 kcal/mol)

- CC(=O)[C@H]1CCNC[C@@H]1C=O: 0.0
- C=CCN(C=O)CCC(C)=O: 3.6
- O=C1N[C@H](C2CCC2)[C@H]1CO: 18.2
- C=CCCC(=O)NC[C@H]1CO1: 25.3
- C#CCC(=O)N(C)CCOC: 44.1
- C=C[C@H](C=O)OC/C=C/CN: 44.5